# Bond lengths and angles (computed, gas phase, atoms numbered as in the SMILES, hydrogens last)

## O=C(N[C@@H]1CCCNC1)[C@@H](CC1CCCC1)c1nn[nH]c1B(O)O

{"bond": "O1=C2", "length_angstrom": 1.231}
{"bond": "C2-N3", "length_angstrom": 1.343}
{"bond": "N3-C4", "length_angstrom": 1.453}
{"bond": "C4-C5", "length_angstrom": 1.521}
{"bond": "C5-C6", "length_angstrom": 1.525}
{"bond": "C6-C7", "length_angstrom": 1.520}
{"bond": "C7-N8", "length_angstrom": 1.457}
{"bond": "N8-C9", "length_angstrom": 1.453}
{"bond": "C2-C10", "length_angstrom": 1.521}
{"bond": "C10-C11", "length_angstrom": 1.533}
{"bond": "C11-C12", "length_angstrom": 1.527}
{"bond": "C12-C13", "length_angstrom": 1.536}
{"bond": "C13-C14", "length_angstrom": 1.547}
{"bond": "C14-C15", "length_angstrom": 1.542}
{"bond": "C15-C16", "length_angstrom": 1.526}
{"bond": "C10-C17", "length_angstrom": 1.499}
{"bond": "C17:N18", "length_angstrom": 1.361}
{"bond": "N18:N19", "length_angstrom": 1.307}
{"bond": "N19:N20", "length_angstrom": 1.329}
{"bond": "N20:C21", "length_angstrom": 1.358}
{"bond": "C21-B22", "length_angstrom": 1.563}
{"bond": "B22-O23", "length_angstrom": 1.343}
{"bond": "B22-O24", "length_angstrom": 1.369}
{"bond": "C9-C4", "length_angstrom": 1.525}
{"bond": "C16-C12", "length_angstrom": 1.529}
{"bond": "C21:C17", "length_angstrom": 1.385}

{"angle": "O1-C2-N3", "value_degrees": 122.0}
{"angle": "O1-C2-C10", "value_degrees": 122.3}
{"angle": "N3-C2-C10", "value_degrees": 115.6}
{"angle": "C2-N3-C4", "value_degrees": 122.9}
{"angle": "N3-C4-C5", "value_degrees": 109.6}
{"angle": "N3-C4-C9", "value_degrees": 110.8}
{"angle": "C5-C4-C9", "value_degrees": 110.4}
{"angle": "C4-C5-C6", "value_degrees": 110.6}
{"angle": "C5-C6-C7", "value_degrees": 110.5}
{"angle": "C6-C7-N8", "value_degrees": 109.0}
{"angle": "C7-N8-C9", "value_degrees": 111.5}
{"angle": "N8-C9-C4", "value_degrees": 108.7}
{"angle": "C2-C10-C11", "value_degrees": 112.3}
{"angle": "C2-C10-C17", "value_degrees": 108.0}

## O=C(N[C@@H]1CCCNC1)[C@H](CC1CCCC1)c1nn[nH]c1B(O)O

{"bond": "O1=C2", "length_angstrom": 1.222}
{"bond": "C2-N3", "length_angstrom": 1.351}
{"bond": "N3-C4", "length_angstrom": 1.449}
{"bond": "C4-C5", "length_angstrom": 1.521}
{"bond": "C5-C6", "length_angstrom": 1.525}
{"bond": "C6-C7", "length_angstrom": 1.526}
{"bond": "C7-N8", "length_angstrom": 1.458}
{"bond": "N8-C9", "length_angstrom": 1.456}
{"bond": "C2-C10", "length_angstrom": 1.531}
{"bond": "C10-C11", "length_angstrom": 1.541}
{"bond": "C11-C12", "length_angstrom": 1.529}
{"bond": "C12-C13", "length_angstrom": 1.534}
{"bond": "C13-C14", "length_angstrom": 1.534}
{"bond": "C14-C15", "length_angstrom": 1.548}
{"bond": "C15-C16", "length_angstrom": 1.542}
{"bond": "C10-C17", "length_angstrom": 1.494}
{"bond": "C17:N18", "length_angstrom": 1.362}
{"bond": "N18:N19", "length_angstrom": 1.308}
{"bond": "N19:N20", "length_angstrom": 1.327}
{"bond": "N20:C21", "length_angstrom": 1.360}
{"bond": "C21-B22", "length_angstrom": 1.548}
{"bond": "B22-O23", "length_angstrom": 1.367}
{"bond": "B22-O24", "length_angstrom": 1.358}
{"bond": "C9-C4", "length_angstrom": 1.531}
{"bond": "C16-C12", "length_angstrom": 1.534}
{"bond": "C21:C17", "length_angstrom": 1.383}

{"angle": "O1-C2-N3", "value_degrees": 123.2}
{"angle": "O1-C2-C10", "value_degrees": 120.8}
{"angle": "N3-C2-C10", "value_degrees": 116.0}
{"angle": "C2-N3-C4", "value_degrees": 121.7}
{"angle": "N3-C4-C5", "value_degrees": 110.2}
{"angle": "N3-C4-C9", "value_degrees": 111.1}
{"angle": "C5-C4-C9", "value_degrees": 110.3}
{"angle": "C4-C5-C6", "value_degrees": 110.1}
{"angle": "C5-C6-C7", "value_degrees": 110.5}
{"angle": "C6-C7-N8", "value_degrees": 113.8}
{"angle": "C7-N8-C9", "value_degrees": 111.8}
{"angle": "N8-C9-C4", "value_degrees": 113.6}
{"angle": "C2-C10-C11", "value_degrees": 107.5}
{"angle": "C2-C10-C17", "value_degrees": 112.9}

## O=C(N[C@@H]1CCCNC1)N(c1cncs1)[C@@H]1CC[C@H](O)CS1

{"bond": "O1=C2", "length_angstrom": 1.218}
{"bond": "C2-N3", "length_angstrom": 1.354}
{"bond": "N3-C4", "length_angstrom": 1.459}
{"bond": "C4-C5", "length_angstrom": 1.526}
{"bond": "C5-C6", "length_angstrom": 1.526}
{"bond": "C6-C7", "length_angstrom": 1.520}
{"bond": "C7-N8", "length_angstrom": 1.460}
{"bond": "N8-C9", "length_angstrom": 1.460}
{"bond": "C2-N10", "length_angstrom": 1.411}
{"bond": "N10-C11", "length_angstrom": 1.400}
{"bond": "C11:C12", "length_angstrom": 1.366}
{"bond": "C12:N13", "length_angstrom": 1.369}
{"bond": "N13:C14", "length_angstrom": 1.304}
{"bond": "C14:S15", "length_angstrom": 1.717}
{"bond": "N10-C16", "length_angstrom": 1.457}
{"bond": "C16-C17", "length_angstrom": 1.522}
{"bond": "C17-C18", "length_angstrom": 1.523}
{"bond": "C18-C19", "length_angstrom": 1.528}
{"bond": "C19-O20", "length_angstrom": 1.426}
{"bond": "C19-C21", "length_angstrom": 1.527}
{"bond": "C21-S22", "length_angstrom": 1.805}
{"bond": "C9-C4", "length_angstrom": 1.525}
{"bond": "S15:C11", "length_angstrom": 1.741}
{"bond": "S22-C16", "length_angstrom": 1.841}

{"angle": "O1-C2-N3", "value_degrees": 124.3}
{"angle": "O1-C2-N10", "value_degrees": 120.9}
{"angle": "N3-C2-N10", "value_degrees": 114.8}
{"angle": "C2-N3-C4", "value_degrees": 123.7}
{"angle": "N3-C4-C5", "value_degrees": 113.0}
{"angle": "N3-C4-C9", "value_degrees": 112.0}
{"angle": "C5-C4-C9", "value_degrees": 110.5}
{"angle": "C4-C5-C6", "value_degrees": 110.2}
{"angle": "C5-C6-C7", "value_degrees": 110.6}
{"angle": "C6-C7-N8", "value_degrees": 109.0}
{"angle": "C7-N8-C9", "value_degrees": 111.1}
{"angle": "N8-C9-C4", "value_degrees": 108.1}
{"angle": "C2-N10-C11", "value_degrees": 120.2}
{"angle": "C2-N10-C16", "value_degrees": 115.7}